# Computed conformers (isolated molecules, atoms numbered as in the SMILES, hydrogens last, machine-learned potential, ±0.004 eV)

## C=C[C@@H](OC(C)=O)OC(=O)CC(N)=O

conformer	shape	ΔE (eV)
1	C1-C2-C3-O4 113°; C2-C3-O4-C5 -97°; C3-O4-C5-C6 -175°; C2-C3-O8-C9 166°; C3-O8-C9-O10 -2°; hydrogen bond N13-H···O10 1.99 Å	0.000
2	C1-C2-C3-O4 5°; C2-C3-O4-C5 -168°; C3-O4-C5-C6 -179°; C2-C3-O8-C9 106°; C3-O8-C9-O10 -12°; hydrogen bond N13-H···O10 1.99 Å	0.008
3	C1-C2-C3-O4 -121°; C2-C3-O4-C5 -96°; C3-O4-C5-C6 -173°; C2-C3-O8-C9 165°; C3-O8-C9-O10 -1°; hydrogen bond N13-H···O10 2.01 Å	0.025
4	C1-C2-C3-O4 131°; C2-C3-O4-C5 -166°; C3-O4-C5-C6 -178°; C2-C3-O8-C9 89°; C3-O8-C9-O10 0°	0.138

## C=CC(=C)CO/C=C/CN

conformer	shape	ΔE (eV)
1	C1-C2-C3-C4 -180°; C2-C3-C5-O6 -179°; C3-C5-O6-C7 -180°; C5-O6-C7-C8 1°; C7-C8-C9-N10 121°	0.000
2	C1-C2-C3-C4 -180°; C2-C3-C5-O6 180°; C3-C5-O6-C7 180°; C5-O6-C7-C8 0°; C7-C8-C9-N10 -115°	0.011
3	C1-C2-C3-C4 179°; C2-C3-C5-O6 -175°; C3-C5-O6-C7 82°; C5-O6-C7-C8 -6°; C7-C8-C9-N10 121°	0.030
4	C1-C2-C3-C4 180°; C2-C3-C5-O6 -174°; C3-C5-O6-C7 82°; C5-O6-C7-C8 -5°; C7-C8-C9-N10 117°	0.030
5	C1-C2-C3-C4 180°; C2-C3-C5-O6 179°; C3-C5-O6-C7 -180°; C5-O6-C7-C8 -1°; C7-C8-C9-N10 10°	0.047